Calculated acidities (gas phase, 298.15 K, machine-learned potential, ±2 kJ/mol)

NCC(O)=CCCO:

ion formed: atom; deprotonation enthalpy (kJ/mol)
- NCC([O-])=CCCO: O; 1448

NCCC(O)=CC1CO1:

- NCCC([O-])=CC1CO1: O; 1462